Calculated positions (Å) and forces (kcal/mol/Å, ±0.2), distorted molecules. Atoms in the order of the SMILES, hydrogens last

COc1ccc([C@H](C#N)C[N+](=O)[O-])cc1:

Energy above the relaxed shape: 28.5 kcal/mol

atom x y z Fx Fy Fz
C1 -2.364 1.551 3.069 -48.7 52.6 57.9
O2 -1.950 0.303 2.722 -16.9 -34.8 24.4
C3 -1.312 0.108 1.577 8.9 13.8 -3.9
C4 -0.846 -1.195 1.368 -23.6 -13.5 -13.3
C5 -0.323 -1.483 0.130 43.4 21.8 -23.4
C6 0.036 -0.471 -0.821 -41.8 47.7 48.5
C7 0.834 -0.698 -2.052 -26.1 9.6 -38.9
C8 0.459 -1.930 -2.747 -13.2 -130.4 -14.6
N9 0.241 -3.068 -3.097 18.2 110.6 26.0
C10 2.310 -0.722 -1.774 38.5 15.1 -56.0
N11 2.827 0.596 -1.307 -15.3 -41.6 19.1
O12 2.436 1.475 -1.993 -10.9 71.1 -34.3
O13 3.537 0.685 -0.332 9.9 -5.0 9.5
C14 -0.362 0.892 -0.512 -21.7 -45.9 25.8
C15 -1.100 1.166 0.691 30.7 -17.1 -32.7
H16 -1.509 2.233 3.163 -4.8 0.1 2.5
H17 -2.948 1.508 4.104 37.2 -5.4 -46.2
H18 -3.134 2.039 2.425 15.5 -14.7 -4.2
H19 -1.093 -2.044 2.042 5.8 25.2 -7.0
H20 0.048 -2.470 -0.062 -3.9 -12.0 -3.7
H21 0.533 0.044 -2.829 16.1 3.3 19.3
H22 2.927 -0.845 -2.730 -21.9 -7.8 30.5
H23 2.539 -1.419 -1.043 13.1 -33.7 27.5
H24 -0.245 1.700 -1.206 9.6 3.0 -7.5
H25 -1.417 2.184 0.926 1.7 -12.1 -5.0

N#Cc1ccc(COC(=O)CF)cc1:

Energy above the relaxed shape: 81.7 kcal/mol

atom x y z Fx Fy Fz
N1 4.133 0.693 3.462 -31.2 -15.1 -38.8
C2 3.333 0.545 2.605 26.7 37.1 54.0
C3 2.269 0.640 1.680 6.5 -55.6 -125.7
C4 1.458 1.707 1.268 104.0 33.9 229.5
C5 0.456 1.583 0.478 -102.2 87.6 -111.7
C6 0.408 0.606 -0.532 45.0 33.0 89.2
C7 -0.561 0.692 -1.535 -70.6 -1.3 -7.8
O8 -1.821 0.199 -1.026 -30.7 -50.4 -2.8
C9 -2.054 -1.196 -1.124 117.3 24.2 -23.0
O10 -1.187 -1.948 -1.607 -72.4 42.9 31.7
C11 -3.336 -1.482 -0.461 82.5 -131.1 23.2
F12 -3.531 -2.909 -0.672 1.6 39.6 20.0
C13 1.327 -0.409 -0.368 -41.9 -43.4 -41.8
C14 2.236 -0.357 0.637 85.4 -63.7 83.7
H15 1.607 2.402 2.212 -27.8 3.1 -60.2
H16 -0.165 2.584 0.365 18.3 -54.8 2.6
H17 -0.860 1.646 -1.909 10.1 19.8 1.5
H18 -0.234 0.109 -2.299 10.6 -39.9 -60.8
H19 -3.362 -1.243 0.569 2.8 2.9 21.1
H20 -4.040 -1.093 -0.980 -110.9 69.5 -69.8
H21 1.054 -1.342 -0.941 30.0 23.2 7.2
H22 3.062 -1.214 0.834 -53.0 38.6 -21.4

CSCOC[Si](C)(C)C:

Energy above the relaxed shape: 191.3 kcal/mol

atom x y z Fx Fy Fz
C1 -0.183 0.214 3.545 -217.9 34.7 197.3
S2 -2.135 0.392 2.763 68.7 7.1 28.6
C3 -1.523 1.682 1.478 4.0 -32.3 130.6
O4 -0.715 1.083 0.736 167.8 -24.6 -67.5
C5 -1.036 0.215 -0.235 85.2 56.1 -41.4
Si6 0.360 -0.475 -1.204 51.6 -65.0 -33.0
C7 -0.290 -1.719 -2.649 112.3 79.6 9.2
C8 1.628 -1.554 -0.039 166.4 504.2 -206.6
C9 1.344 0.877 -2.040 -30.8 31.3 -37.5
H10 -0.349 -0.654 4.309 7.3 32.2 -34.2
H11 -0.186 1.139 4.240 17.5 -31.0 -42.1
H12 0.462 -0.044 2.924 130.2 -33.1 -133.6
H13 -2.380 1.770 1.058 -134.3 51.6 -63.6
H14 -0.966 2.455 1.912 -7.5 35.0 24.6
H15 -1.685 0.593 -0.896 -59.8 49.2 -65.7
H16 -1.512 -0.539 0.075 -85.1 -142.9 72.3
H17 -0.767 -2.466 -2.230 -51.0 -91.7 47.7
H18 -0.952 -1.216 -3.246 -34.5 29.2 -42.2
H19 0.606 -2.091 -3.240 -25.7 12.5 17.3
H20 1.201 -2.145 0.291 -268.3 -410.8 237.9
H21 1.839 -0.573 0.458 -3.4 -29.0 26.6
H22 2.387 -1.559 -0.659 86.8 -35.9 -66.6
H23 1.619 1.675 -1.338 -12.8 2.1 -2.1
H24 2.320 0.680 -2.528 -20.2 -10.7 -1.3
H25 0.532 1.311 -2.869 53.5 -17.8 45.5

CC(C)(C)[C@H]1N[C@H]1S(C)(=O)=O:

Energy above the relaxed shape: 12.6 kcal/mol

atom x y z Fx Fy Fz
C1 -0.103 -0.994 2.046 28.5 19.2 -0.9
C2 -0.855 -0.463 0.875 12.9 75.9 -40.2
C3 -0.751 1.160 0.817 -17.1 -37.7 51.5
C4 -2.309 -0.788 0.902 -39.7 -25.0 49.3
C5 -0.347 -1.074 -0.409 34.1 15.8 -22.5
N6 -0.426 -0.374 -1.699 27.6 11.2 30.6
C7 0.950 -0.790 -1.217 -71.5 -11.3 15.1
S8 2.184 0.402 -0.962 20.4 38.2 -7.0
C9 1.586 1.920 -1.702 -3.6 -34.1 7.7
O10 2.376 0.668 0.436 0.9 -7.3 1.0
O11 3.292 -0.024 -1.771 -1.3 -6.0 5.0
H12 0.972 -0.699 2.008 -19.2 -4.4 0.0
H13 -0.167 -2.048 2.074 -0.2 -30.7 2.0
H14 -0.539 -0.616 2.947 -4.6 6.0 15.1
H15 -1.227 1.541 -0.063 -6.4 4.1 -9.6
H16 0.269 1.501 0.911 4.7 -0.6 -1.9
H17 -1.301 1.519 1.751 13.7 -6.9 -29.4
H18 -2.777 -0.370 1.858 12.5 -12.8 -28.1
H19 -2.455 -1.904 0.945 1.1 20.7 -0.3
H20 -2.906 -0.422 0.074 5.2 5.1 -6.2
H21 -0.607 -2.108 -0.429 0.8 -19.2 -5.2
H22 -0.696 -0.963 -2.454 -5.9 -13.8 -12.2
H23 1.370 -1.653 -1.677 8.5 -10.5 -7.6
H24 1.408 1.687 -2.743 -2.4 6.7 -3.9
H25 0.701 2.186 -1.159 -9.7 7.8 -1.4
H26 2.382 2.614 -1.540 10.6 9.7 -0.7